Proton affinities of COC(O)C(=O)OCS, calculated (gas phase, 298.15 K, machine-learned potential, ±0.02 eV)

ion formed: atom; proton affinity (eV)
COC(O)C(=[OH+])OCS: O; 8.562
C[OH+]C(O)C(=O)OCS: O; 8.329
COC([OH2+])C(=O)OCS: O; 8.206
COC(O)C(=O)OC[SH2+]: S; 7.912
COC(O)C(=O)[OH+]CS: O; 7.798